## Vibrations, calculated (gas phase, harmonic)

### COC(=O)[C@@H](N)C(=O)NC[N+](=O)[O-], C5H9N3O5

Vibrational wavenumbers, cm⁻¹: 27, 42, 46, 60, 66, 104, 150, 207, 222, 241, 278, 324, 337, 348, 378, 511, 528, 564, 577, 661, 678, 735, 739, 826, 895, 896, 900, 973, 1026, 1096, 1131, 1183, 1186, 1209, 1228, 1231, 1254, 1309, 1338, 1362, 1408, 1420, 1466, 1481, 1498, 1506, 1546, 1633, 1670, 1774, 1792, 3071, 3097, 3121, 3157, 3190, 3192, 3495, 3590, 3593
Zero-point energy: 440 kJ/mol
Entropy at 298.15 K (vibrations below 60 cm^-1 counted as 60): 494.8 J/(mol K)
Rotational constants (GHz): 1.851, 0.374, 0.347

### Cc1ccc(CC(=O)O/N=C/Br)cc1, C10H10BrNO2

Vibrational wavenumbers, cm⁻¹: 14, 17, 36, 68, 85, 99, 112, 165, 249, 280, 290, 310, 361, 403, 414, 452, 506, 514, 589, 651, 679, 719, 779, 787, 832, 854, 864, 896, 900, 952, 969, 986, 993, 1013, 1042, 1065, 1128, 1145, 1204, 1221, 1244, 1260, 1288, 1315, 1332, 1355, 1418, 1446, 1476, 1497, 1502, 1555, 1625, 1627, 1664, 1836, 3039, 3088, 3106, 3128, 3152, 3168, 3171, 3184, 3184, 3191
Zero-point energy: 476 kJ/mol
Entropy at 298.15 K (vibrations below 60 cm^-1 counted as 60): 507.8 J/(mol K)
Rotational constants (GHz): 0.608, 0.307, 0.219

### Cc1ccc(CC(=O)O/N=C\Br)cc1, C10H10BrNO2

Vibrational wavenumbers, cm⁻¹: 11, 11, 26, 39, 58, 89, 120, 172, 221, 265, 322, 364, 412, 414, 453, 487, 512, 537, 629, 651, 707, 715, 731, 794, 830, 840, 851, 870, 924, 962, 975, 983, 984, 1013, 1042, 1065, 1111, 1136, 1204, 1222, 1241, 1248, 1287, 1324, 1328, 1351, 1418, 1446, 1480, 1497, 1502, 1555, 1626, 1638, 1665, 1855, 3040, 3079, 3106, 3129, 3144, 3170, 3171, 3185, 3188, 3236
Zero-point energy: 476 kJ/mol
Entropy at 298.15 K (vibrations below 60 cm^-1 counted as 60): 508.6 J/(mol K)
Rotational constants (GHz): 0.755, 0.269, 0.214

### N#Cc1cc(Cc2ccccc2)[nH]n1, C11H9N3

Vibrational wavenumbers, cm⁻¹: 16, 25, 58, 125, 139, 224, 260, 305, 332, 410, 474, 494, 544, 563, 595, 620, 629, 677, 706, 712, 722, 789, 814, 835, 863, 932, 942, 991, 1004, 1010, 1019, 1043, 1050, 1101, 1148, 1174, 1198, 1200, 1209, 1232, 1296, 1325, 1336, 1365, 1428, 1464, 1476, 1488, 1496, 1534, 1604, 1634, 1654, 2295, 3050, 3096, 3173, 3174, 3190, 3200, 3211, 3276, 3646
Zero-point energy: 470 kJ/mol
Entropy at 298.15 K (vibrations below 60 cm^-1 counted as 60): 445.8 J/(mol K)
Rotational constants (GHz): 2.313, 0.311, 0.306

### C#CCC(=O)Nc1cccc(F)c1, C10H8FNO

Vibrational wavenumbers, cm⁻¹: 27, 60, 77, 95, 160, 239, 256, 298, 314, 327, 445, 460, 511, 522, 529, 561, 612, 647, 651, 670, 683, 697, 786, 792, 884, 910, 944, 948, 981, 993, 1001, 1019, 1103, 1167, 1186, 1234, 1263, 1287, 1313, 1316, 1354, 1456, 1487, 1522, 1587, 1655, 1663, 1759, 2176, 3070, 3113, 3179, 3204, 3225, 3259, 3459, 3588
Zero-point energy: 411 kJ/mol
Entropy at 298.15 K (vibrations below 60 cm^-1 counted as 60): 448.9 J/(mol K)
Rotational constants (GHz): 1.706, 0.433, 0.346

### CN[C@@H](NO[C@@H](O)[C@@]12CCCCC[C@@H]1CSCC2)Oc1ccco1, C17H28N2O4S

Vibrational wavenumbers, cm⁻¹: 18, 28, 38, 51, 58, 62, 94, 109, 119, 129, 146, 166, 191, 202, 210, 217, 256, 259, 288, 299, 310, 333, 352, 378, 382, 396, 417, 432, 450, 463, 476, 486, 504, 541, 541, 596, 612, 649, 664, 673, 681, 721, 727, 741, 752, 783, 801, 813, 829, 832, 862, 868, 876, 895, 908, 929, 955, 957, 968, 972, 981, 990, 1010, 1026, 1031, 1046, 1050, 1068, 1084, 1093, 1102, 1110, 1113, 1129, 1143, 1144, 1157, 1177, 1184, 1185, 1204, 1209, 1234, 1245, 1255, 1261, 1263, 1269, 1271, 1290, 1291, 1314, 1317, 1329, 1342, 1356, 1368, 1375, 1387, 1390, 1394, 1397, 1400, 1403, 1409, 1429, 1456, 1463, 1468, 1470, 1477, 1482, 1488, 1490, 1492, 1495, 1502, 1510, 1514, 1529, 1559, 1646, 2983, 2984, 2989, 2998, 3010, 3014, 3020, 3032, 3038, 3047, 3060, 3063, 3065, 3067, 3069, 3079, 3081, 3106, 3113, 3127, 3150, 3151, 3258, 3270, 3296, 3496, 3563, 3786
Zero-point energy: 1182 kJ/mol
Entropy at 298.15 K (vibrations below 60 cm^-1 counted as 60): 666.3 J/(mol K)
Rotational constants (GHz): 0.336, 0.152, 0.133